Geometry and vibrations, computed (gas phase, Å, at the energy minimum)

**C=C/C=C/C=C/F, C6H7F**

Harmonic vibrations (cm^-1): 80, 108, 182, 224, 280, 369, 374, 490, 598, 658, 825, 880, 919, 926, 959, 979, 1032, 1125, 1168, 1204, 1249, 1308, 1318, 1328, 1347, 1458, 1634, 1684, 1707, 3144, 3148, 3151, 3160, 3187, 3214, 3246
Zero-point energy: 69.6 kcal/mol
Entropy at 298.15 K (vibrations below 60 cm^-1 counted as 60): 355.6 J/(mol K)
Rotational constants (GHz): 23.629, 0.798, 0.772

14
C6H7F
H -0.349 0.591 1.370
H 0.338 -0.627 -1.353
H 0.330 2.312 -0.301
F 1.107 3.084 -2.616
C -0.876 -1.876 2.277
C -0.209 -0.187 0.627
C -0.475 -1.548 1.042
H -0.336 -2.325 0.299
H -1.066 -2.901 2.557
H 1.033 1.112 -3.053
C 0.463 1.514 -1.019
C 0.865 1.817 -2.252
H -1.021 -1.117 3.034
C 0.197 0.152 -0.611

**C=C/C=C\C=C\F, C6H7F**

Harmonic vibrations (cm^-1): 96, 118, 149, 219, 280, 362, 428, 521, 666, 668, 808, 845, 924, 928, 930, 985, 1022, 1080, 1148, 1198, 1267, 1271, 1327, 1347, 1406, 1482, 1620, 1678, 1705, 3148, 3154, 3172, 3176, 3205, 3214, 3246
Zero-point energy: 69.7 kcal/mol
Entropy at 298.15 K (vibrations below 60 cm^-1 counted as 60): 356.1 J/(mol K)
Rotational constants (GHz): 9.966, 0.965, 0.880

14
C6H7F
C -2.425 -0.036 -1.492
H 1.073 1.344 0.042
C 0.512 -0.680 0.633
C 2.520 0.544 1.320
H -3.003 -0.946 -1.426
H 0.849 -1.517 1.233
C -1.264 0.193 -0.881
C -0.653 -0.810 -0.034
F -2.999 0.886 -2.276
H 3.145 1.423 1.302
C 1.373 0.486 0.629
H 2.851 -0.294 1.919
H -1.193 -1.745 0.063
H -0.787 1.151 -1.033